Geometry of C=CC=C=CCc1ccco1, C10H10O (calculated, isolated molecules, Å, at the energy minimum):

Rotational constants (GHz): 2.736, 0.467, 0.410

21
C10H10O
H -0.083 0.293 2.728
C -0.111 2.546 -1.041
C 0.003 -1.385 1.480
C 0.497 -3.566 1.502
C 0.007 -3.221 0.289
C -0.725 2.946 -3.389
H 1.769 0.790 1.022
C 0.308 1.738 -0.092
H 0.816 -4.546 1.806
O -0.299 -1.896 0.253
H -0.940 3.986 -3.184
C -0.307 2.122 -2.423
C 0.495 -2.363 2.282
C -0.231 0.071 1.670
H -0.096 1.084 -2.644
H -0.322 3.582 -0.798
H -0.861 2.598 -4.402
H -1.261 0.320 1.418
H -0.181 -3.770 -0.615
H 0.813 -2.241 3.302
C 0.707 0.910 0.836